**Computed bonds broken and formed (isolated molecules, 298.15 K, bond dissociation enthalpies in kJ/mol, ±1.9 kJ/mol)**

C=C(C)[SiH3] + bromine (BrBr) → hydrogen bromide (Br) + CC([SiH3])=CBr
Broken: H-C in C=C(C)[SiH3] 453, Br-Br in bromine (BrBr) 192
Formed: H-Br in hydrogen bromide (Br) 365, C-Br in CC([SiH3])=CBr 332
ΔH = 645 - 697 = -52 kJ/mol

CC(C)CC(=O)NCS + hydrogen sulfide (S) → CC(C)CS + O=CNCS
Broken: C-C in CC(C)CC(=O)NCS 375, S-H in hydrogen sulfide (S) 380
Formed: C-S in CC(C)CS 314, C-H in O=CNCS 397
ΔH = 755 - 711 = 44 kJ/mol

C#CCC1=CCC1 + hydrogen sulfide (S) → C#CCS + C1=CCC1
Broken: C-C in C#CCC1=CCC1 384, S-H in hydrogen sulfide (S) 380
Formed: C-S in C#CCS 257, C-H in C1=CCC1 467
ΔH = 764 - 724 = 40 kJ/mol

CC=CC(F)F + water (O) → CC=CO + FCF
Broken: C-C in CC=CC(F)F 443, O-H in water (O) 496
Formed: C-O in CC=CO 455, C-H in FCF 425
ΔH = 939 - 880 = 59 kJ/mol